**Proton affinities (calculated, gas phase, 298.15 K, ±0.5 kcal/mol)**

Nc1nc(-c2ccccc2)co1

ion formed: atom, proton affinity (kcal/mol)
- Nc1[nH+]c(-c2ccccc2)co1: N, 223.8
- [NH3+]c1nc(-c2ccccc2)co1: N, 195.1

Nc1nc(Br)co1

- Nc1[nH+]c(Br)co1: N, 215.6
- [NH3+]c1nc(Br)co1: N, 188.9

Nc1nc(C(=O)O)co1

- Nc1[nH+]c(C(=O)O)co1: N, 217.5
- Nc1nc(C(O)=[OH+])co1: O, 204.3
- [NH3+]c1nc(C(=O)O)co1: N, 187.1
- Nc1nc(C(=O)[OH2+])co1: O, 184.0

Nc1nc(C2CC2)co1

- Nc1[nH+]c(C2CC2)co1: N, 224.3
- [NH3+]c1nc(C2CC2)co1: N, 196.1

Nc1nc(C=O)co1

- Nc1[nH+]c(C=O)co1: N, 216.5
- Nc1nc(C=[OH+])co1: O, 205.8
- [NH3+]c1nc(C=O)co1: N, 186.3

Nc1nc(CO)co1

- Nc1[nH+]c(CO)co1: N, 223.8
- [NH3+]c1nc(CO)co1: N, 194.3

Nc1nc(Cl)co1

- Nc1[nH+]c(Cl)co1: N, 214.3
- [NH3+]c1nc(Cl)co1: N, 188.4

Nc1nc(O)co1

- Nc1[nH+]c(O)co1: N, 216.8
- [NH3+]c1nc(O)co1: N, 191.3
- Nc1nc([OH2+])co1: O, 174.0